Computed enthalpies of isomers (gas phase, 298.15 K):

C6H10O4Si (±2 kJ/mol):

isomer: relative enthalpy (kJ/mol)
O=C(O)C[C@H]1C(=O)OC[C@@H]1[SiH3]: 0
COC(=O)[C@H]1COC(=O)[C@@H]1[SiH3]: 48
COC(=O)[C@H]1C(=O)OC[C@@H]1[SiH3]: 58
C=C[C@H](OC(=O)C[SiH3])C(=O)O: 70
O=C(O)CC(=O)/C=C/[C@H](O)[SiH3]: 121
CC(=O)OC(=O)/C=C/[C@H](O)[SiH3]: 123
O=C([SiH3])/C=C/[C@H](O)CC(=O)O: 131
COC(=O)[C@H](O)/C=C/C(=O)[SiH3]: 181

C8H13O3P (±0.9 kJ/mol):

CP(C)CC(=O)/C=C/CC(=O)O: 0
CP(C)CC(=O)/C=C\CC(=O)O: 2

C14H13NO3 (±1.2 kJ/mol):

CC(=O)CCC(=O)/C=C(\O)c1ccc(C#N)cc1: 0
CC(=O)CCC(=O)/C=C(/O)c1ccc(C#N)cc1: 49

C9H12N2O3 (±3 kJ/mol):

O=C(NCCO)NOc1ccccc1: 0
N[C@H](CO)Cc1ccc([N+](=O)[O-])cc1: 136

C6H6FNO2 (±0.8 kJ/mol):

N#CC/C(O)=C/C(=O)CF: 0
N#CC/C(O)=C\C(=O)CF: 37

C7H13ClO (±1.7 kJ/mol):

C[C@H]1C[C@H](O)C[C@@H](Cl)C1: 0
CCO[C@H](C)[C@H]1C[C@@H]1Cl: 156

C11H17N3O3S (±1.2 kJ/mol):

O=S(=O)(N[C@H]1CCC[C@@H](NO)C1)c1ccccn1: 0
O=S(=O)(N[C@H]1CCC[C@H](NO)C1)c1ccccn1: 19

C9H18NP (±0.9 kJ/mol):

CP(C)[C@H]1C[C@@H]2CCC[C@@H]2N1: 0
CP(C)[C@H]1C[C@H]2CCC[C@H]2N1: 5
CP(C)[C@H]1C[C@@H]2CCC[C@H]2N1: 43
CP(C)[C@H]1C[C@H]2CCC[C@@H]2N1: 44